Calculated bonds broken and formed (isolated molecules, 298.15 K, bond dissociation enthalpies in kJ/mol, ±2 kJ/mol):

COCC(C)(C)C=O + chloromethane, CCl → methane, C + COC(Cl)C(C)(C)C=O; broken H-C in COCC(C)(C)C=O 395, C-Cl in chloromethane, CCl 350; formed H-C in methane, C 438, C-Cl in COC(Cl)C(C)(C)C=O 345; ΔH 745 - 783 = -38 kJ/mol